## Conformers, computed (isolated molecules, atoms numbered as in the SMILES, hydrogens last, machine-learned potential, ±0.004 eV)

### OB(O)CNc1cnccn1

conformer	shape	ΔE (eV)
1	H12-O1-B2-O3 -178°; O1-B2-O3-H13 1°; O1-B2-C4-N5 54°; B2-C4-N5-C6 -75°; C4-N5-C6-C7 -161°; hydrogen bond O1-H···N11 1.84 Å	0.000
2	H12-O1-B2-O3 177°; O1-B2-O3-H13 179°; O1-B2-C4-N5 -55°; B2-C4-N5-C6 78°; C4-N5-C6-C7 161°; hydrogen bond O1-H···N11 1.87 Å	0.154
3	H12-O1-B2-O3 -1°; O1-B2-O3-H13 0°; O1-B2-C4-N5 175°; B2-C4-N5-C6 172°; C4-N5-C6-C7 -173°	0.220
4	H12-O1-B2-O3 1°; O1-B2-O3-H13 1°; O1-B2-C4-N5 -174°; B2-C4-N5-C6 -175°; C4-N5-C6-C7 -7°	0.230

### OB(O)CNc1nn[nH]n1

conformer	shape	ΔE (eV)
1	H11-O1-B2-O3 176°; O1-B2-O3-H12 -1°; O1-B2-C4-N5 -48°; B2-C4-N5-C6 75°; C4-N5-C6-N7 156°; hydrogen bond O1-H···N10 1.91 Å	0.000
2	H11-O1-B2-O3 179°; O1-B2-O3-H12 -1°; O1-B2-C4-N5 169°; B2-C4-N5-C6 166°; C4-N5-C6-N7 -166°	0.051
3	H11-O1-B2-O3 0°; O1-B2-O3-H12 179°; O1-B2-C4-N5 -11°; B2-C4-N5-C6 169°; C4-N5-C6-N7 16°	0.064
4	H11-O1-B2-O3 -1°; O1-B2-O3-H12 4°; O1-B2-C4-N5 -162°; B2-C4-N5-C6 57°; C4-N5-C6-N7 18°	0.228

### OB(O)CO[C@@H]1CCCCNC1

conformer	shape	ΔE (eV)
1	H13-O1-B2-O3 178°; O1-B2-O3-H14 -2°; O1-B2-C4-O5 -13°; B2-C4-O5-C6 -84°; C4-O5-C6-C7 -82°; hydrogen bond O1-H···O5 2.24 Å	0.000
2	H13-O1-B2-O3 -180°; O1-B2-O3-H14 180°; O1-B2-C4-O5 -178°; B2-C4-O5-C6 -170°; C4-O5-C6-C7 76°; hydrogen bond O3-H···O5 2.11 Å	0.033
3	H13-O1-B2-O3 -180°; O1-B2-O3-H14 -180°; O1-B2-C4-O5 -178°; B2-C4-O5-C6 -169°; C4-O5-C6-C7 -70°; hydrogen bond O3-H···O5 2.12 Å	0.042
4	H13-O1-B2-O3 178°; O1-B2-O3-H14 179°; O1-B2-C4-O5 -12°; B2-C4-O5-C6 -85°; C4-O5-C6-C7 -76°; hydrogen bond O1-H···O5 2.21 Å	0.166
5	H13-O1-B2-O3 1°; O1-B2-O3-H14 1°; O1-B2-C4-O5 12°; B2-C4-O5-C6 177°; C4-O5-C6-C7 -166°; hydrogen bond N11-H···O5 2.27 Å	0.178

### OB(O)CO[C@@H]1CCCSC1

conformer	shape	ΔE (eV)
1	H12-O1-B2-O3 0°; O1-B2-O3-H13 180°; O1-B2-C4-O5 180°; B2-C4-O5-C6 173°; C4-O5-C6-C7 -163°; O5 on C6 equatorial; hydrogen bond O3-H···O5 2.14 Å	0.000
2	H12-O1-B2-O3 180°; O1-B2-O3-H13 0°; O1-B2-C4-O5 1°; B2-C4-O5-C6 -174°; C4-O5-C6-C7 -75°; O5 on C6 equatorial; hydrogen bond O1-H···O5 2.13 Å	0.017
3	H12-O1-B2-O3 0°; O1-B2-O3-H13 1°; O1-B2-C4-O5 0°; B2-C4-O5-C6 75°; C4-O5-C6-C7 -153°; O5 on C6 equatorial	0.332
4	H12-O1-B2-O3 -1°; O1-B2-O3-H13 -1°; O1-B2-C4-O5 -5°; B2-C4-O5-C6 170°; C4-O5-C6-C7 -176°; O5 on C6 axial	0.376